Computed torsional energies of CC(=C=O)c1ccc(C#N)cc1 (isolated molecules, the rest relaxed at each angle, atoms numbered as in the SMILES, hydrogens last, ±0.1 kcal/mol)

C1-C2-C5-C6 angle (degrees): energy (kcal/mol)
0: 0.0
30: 1.1
60: 3.2
90: 4.5
120: 3.2
150: 1.0
180: 0.0
210: 1.0
240: 3.2
270: 4.5
300: 3.2
330: 1.1